Electron affinities of radicals, computed (isolated molecules, 298.15 K, from a machine-learned potential, ±0.5 kcal/mol)

radical             anion                electron affinity (kcal/mol)
C=NC(=O)[CH]C(=O)O  C=NC(=O)[CH-]C(=O)O  79.2
C=NC(=O)CC([O])=O   C=NC(=O)CC(=O)[O-]   92.4
C=NC(=O)[CH]C(F)F   C=NC(=O)[CH-]C(F)F   65.5
C=NC(=O)[CH]C1CCC1  C=NC(=O)[CH-]C1CCC1  47.7